Calculated conformers (isolated molecules, atoms numbered as in the SMILES, hydrogens last, machine-learned potential, ±0.004 eV)

**FC(F)/C=C\OCC(F)F**

conformer	shape	ΔE (eV)
1	F1-C2-C4-C5 -122°; C4-C5-O6-C7 174°; C5-O6-C7-C8 -85°; O6-C7-C8-F9 68°	0.000
2	F1-C2-C4-C5 -119°; C4-C5-O6-C7 -176°; C5-O6-C7-C8 179°; O6-C7-C8-F9 174°	0.032
3	F1-C2-C4-C5 117°; C4-C5-O6-C7 160°; C5-O6-C7-C8 -82°; O6-C7-C8-F9 -66°	0.037
4	F1-C2-C4-C5 -116°; C4-C5-O6-C7 -170°; C5-O6-C7-C8 84°; O6-C7-C8-F9 -61°	0.054

16
FC(F)/C=C\OCC(F)F conformer 1, 0.000 eV
F 0.958 -3.117 -1.157
C 0.173 -2.083 -1.574
F -0.143 -2.348 -2.874
C 0.917 -0.806 -1.478
C 0.500 0.231 -0.757
O -0.674 0.205 -0.068
C -0.925 1.316 0.766
C -0.281 1.130 2.119
F 1.070 1.177 1.997
F -0.657 2.156 2.920
H -0.745 -2.100 -0.993
H 1.843 -0.727 -2.026
H 1.066 1.151 -0.692
H -2.002 1.382 0.895
H -0.556 2.243 0.323
H -0.545 0.189 2.598

16
FC(F)/C=C\OCC(F)F conformer 2, 0.032 eV
F 1.169 1.512 3.027
C 0.315 0.580 2.515
F -0.295 -0.005 3.584
C 1.070 -0.436 1.743
C 0.873 -0.659 0.446
O -0.034 0.043 -0.280
C -0.179 -0.396 -1.615
C -1.225 0.477 -2.257
F -1.289 0.160 -3.574
F -2.438 0.228 -1.715
H -0.442 1.098 1.933
H 1.813 -1.013 2.272
H 1.434 -1.410 -0.096
H -0.514 -1.434 -1.659
H 0.757 -0.286 -2.166
H -1.017 1.541 -2.158

16
FC(F)/C=C\OCC(F)F conformer 3, 0.037 eV
F -2.598 -1.824 1.767
C -1.510 -1.003 1.754
F -1.097 -0.897 3.049
C -0.429 -1.596 0.930
C 0.035 -1.024 -0.178
O -0.492 0.126 -0.677
C 0.354 0.838 -1.555
C 1.336 1.688 -0.783
F 0.677 2.661 -0.114
F 2.173 2.287 -1.668
H -1.828 -0.021 1.415
H -0.017 -2.541 1.252
H 0.834 -1.469 -0.763
H -0.276 1.490 -2.154
H 0.905 0.160 -2.210
H 1.931 1.126 -0.063

16
FC(F)/C=C\OCC(F)F conformer 4, 0.054 eV
F -0.490 3.253 1.555
C 0.362 2.278 1.124
F 1.611 2.820 1.169
C 0.031 1.882 -0.265
C -0.387 0.662 -0.592
O -0.593 -0.303 0.345
C -0.816 -1.602 -0.147
C 0.476 -2.330 -0.436
F 1.182 -1.663 -1.385
F 1.243 -2.385 0.675
H 0.320 1.456 1.833
H 0.140 2.627 -1.037
H -0.608 0.383 -1.615
H -1.420 -1.584 -1.058
H -1.353 -2.146 0.626
H 0.303 -3.347 -0.790

**FC(F)/C=C\OCCc1ccccc1**

conformer	shape	ΔE (eV)
1	F1-C2-C4-C5 -123°; C4-C5-O6-C7 153°; C5-O6-C7-C8 -73°; O6-C7-C8-C9 -58°; C7-C8-C9-C10 -85°	0.000
2	F1-C2-C4-C5 -133°; C4-C5-O6-C7 -171°; C5-O6-C7-C8 94°; O6-C7-C8-C9 -65°; C7-C8-C9-C10 -85°	0.013
3	F1-C2-C4-C5 -124°; C4-C5-O6-C7 -174°; C5-O6-C7-C8 -178°; O6-C7-C8-C9 -178°; C7-C8-C9-C10 87°	0.037

**FC(F)/C=C\OCc1ccccc1**

conformer	shape	ΔE (eV)
1	F1-C2-C4-C5 123°; C4-C5-O6-C7 177°; C5-O6-C7-C8 -67°; O6-C7-C8-C9 144°	0.000
2	F1-C2-C4-C5 122°; C4-C5-O6-C7 176°; C5-O6-C7-C8 -66°; O6-C7-C8-C9 -43°	0.001
3	F1-C2-C4-C5 124°; C4-C5-O6-C7 -177°; C5-O6-C7-C8 -64°; O6-C7-C8-C9 133°	0.002
4	F1-C2-C4-C5 124°; C4-C5-O6-C7 178°; C5-O6-C7-C8 -178°; O6-C7-C8-C9 71°	0.039

**FC(F)CO/C=C/S**

conformer	shape	ΔE (eV)
1	F1-C2-C4-O5 -172°; C2-C4-O5-C6 -179°; C4-O5-C6-C7 -1°; C6-C7-S8-H14 2°	0.000
2	F1-C2-C4-O5 70°; C2-C4-O5-C6 81°; C4-O5-C6-C7 1°; C6-C7-S8-H14 -4°	0.055
3	F1-C2-C4-O5 -173°; C2-C4-O5-C6 -87°; C4-O5-C6-C7 -167°; C6-C7-S8-H14 5°	0.064
4	F1-C2-C4-O5 60°; C2-C4-O5-C6 180°; C4-O5-C6-C7 0°; C6-C7-S8-H14 -2°	0.070
5	F1-C2-C4-O5 -170°; C2-C4-O5-C6 -95°; C4-O5-C6-C7 11°; C6-C7-S8-H14 6°	0.070

14
FC(F)CO/C=C/S conformer 1, 0.000 eV
F -2.857 -1.535 -0.674
C -1.511 -1.710 -0.703
F -1.221 -2.769 0.088
C -0.857 -0.464 -0.168
O 0.525 -0.610 -0.383
C 1.309 0.412 0.056
C 0.898 1.534 0.651
S 1.955 2.830 1.195
H -1.207 -1.951 -1.720
H -1.250 0.403 -0.705
H -1.089 -0.370 0.896
H 2.350 0.204 -0.143
H -0.144 1.735 0.849
H 3.099 2.290 0.759

14
FC(F)CO/C=C/S conformer 2, 0.055 eV
F 0.842 2.378 1.308
C -0.011 1.810 0.423
F -0.648 2.815 -0.234
C 0.769 0.998 -0.587
O 1.315 -0.159 0.003
C 0.485 -1.229 0.160
C -0.800 -1.326 -0.189
S -1.792 -2.763 0.023
H -0.745 1.237 0.985
H 0.130 0.754 -1.438
H 1.607 1.600 -0.929
H 1.017 -2.047 0.623
H -1.348 -0.514 -0.644
H -0.823 -3.554 0.497

14
FC(F)CO/C=C/S conformer 3, 0.064 eV
F -2.400 0.495 -2.236
C -1.621 -0.184 -1.357
F -2.163 -0.014 -0.122
C -0.226 0.392 -1.400
O 0.665 -0.375 -0.623
C 0.731 -0.035 0.705
C 1.714 -0.510 1.466
S 1.908 -0.223 3.186
H -1.657 -1.245 -1.596
H 0.129 0.353 -2.427
H -0.263 1.434 -1.074
H -0.062 0.598 1.080
H 2.478 -1.141 1.036
H 0.768 0.454 3.362

14
FC(F)CO/C=C/S conformer 4, 0.070 eV
F -2.187 1.805 1.038
C -1.204 2.072 0.148
F -1.778 2.191 -1.072
C -0.177 0.971 0.145
O -0.818 -0.228 -0.203
C -0.025 -1.331 -0.255
C 1.286 -1.389 -0.006
S 2.263 -2.848 -0.097
H -0.757 3.032 0.410
H 0.604 1.223 -0.577
H 0.267 0.905 1.143
H -0.604 -2.199 -0.535
H 1.861 -0.519 0.274
H 1.269 -3.684 -0.413

**FC(F)CO/C=C/c1ccncc1**

conformer	shape	ΔE (eV)
1	F1-C2-C4-O5 69°; C2-C4-O5-C6 -177°; C4-O5-C6-C7 -2°; C6-C7-C8-C9 -17°	0.000
2	F1-C2-C4-O5 174°; C2-C4-O5-C6 85°; C4-O5-C6-C7 180°; C6-C7-C8-C9 -18°	0.052
3	F1-C2-C4-O5 69°; C2-C4-O5-C6 -84°; C4-O5-C6-C7 173°; C6-C7-C8-C9 -5°	0.054
4	F1-C2-C4-O5 173°; C2-C4-O5-C6 -82°; C4-O5-C6-C7 3°; C6-C7-C8-C9 -158°	0.055
5	F1-C2-C4-O5 59°; C2-C4-O5-C6 178°; C4-O5-C6-C7 1°; C6-C7-C8-C9 18°	0.067

**FC(F)CO/C=C\c1ccncc1**

conformer	shape	ΔE (eV)
1	F1-C2-C4-O5 173°; C2-C4-O5-C6 86°; C4-O5-C6-C7 -174°; C6-C7-C8-C9 179°	0.000
2	F1-C2-C4-O5 -173°; C2-C4-O5-C6 -174°; C4-O5-C6-C7 -173°; C6-C7-C8-C9 -5°	0.027
3	F1-C2-C4-O5 -67°; C2-C4-O5-C6 -84°; C4-O5-C6-C7 165°; C6-C7-C8-C9 179°	0.031